## Calculated reaction energies (gas phase, 298.15 K, ±2 to 4 kJ/mol)

reaction	reaction enthalpy (kJ/mol)
NC1(Cl)NC(=O)NC1=O + hydrogen chloride, Cl -> NC1NC(=O)NC1=O + chlorine, ClCl	128
CN=C(C)CCOC(=S)CCC(=O)O + water, O -> CC(=O)CCOC(=S)CCC(=O)O + methylamine, CN	19
COC(=O)CCC(=S)OCCC(C)=O + water, O -> CC(=O)CCOC(=S)CCC(=O)O + methanol, CO	22
CC(=O)CCOC(=S)C(Cl)CC(=O)O + hydrogen chloride, Cl -> CC(=O)CCOC(=S)CCC(=O)O + chlorine, ClCl	119
CC(O)(O)CCOC(=S)CCC(=O)O -> CC(=O)CCOC(=S)CCC(=O)O + water, O	27
C#Cc1ccc([N+](=O)[O-])nc1CO + water, O -> C#Cc1cccnc1CO + nitric acid, O[N+](=O)[O-]	116
C#Cc1cc([N+](=O)[O-])cnc1CO + water, O -> C#Cc1cccnc1CO + nitric acid, O[N+](=O)[O-]	113
acetylene, C#C + Cc1cccnc1CO -> C#Cc1cccnc1CO + methane, C	-31
C=Cc1cccnc1CO -> C#Cc1cccnc1CO + hydrogen, [H][H]	168
COC1CCC(=NO)C(C#N)C1 + water, O -> COC1CCC(=O)C(C#N)C1 + hydroxylamine, NO	48
hydrogen cyanide, C#N + COC1CCC(=O)C(C)C1 -> COC1CCC(=O)C(C#N)C1 + methane, C	-25
COC1CCC(O)C(C#N)C1 -> COC1CCC(=O)C(C#N)C1 + hydrogen, [H][H]	80
COC1CCC(O)(OC)C(C#N)C1 -> COC1CCC(=O)C(C#N)C1 + methanol, CO	49
O=CC=CCS + water, O -> OOCC=CCS	258
OOCC=CC(S)Cl + hydrogen chloride, Cl -> OOCC=CCS + chlorine, ClCl	115
OOCC(O)CCS -> OOCC=CCS + water, O	44
OOCCC(Br)CS -> OOCC=CCS + hydrogen bromide, Br	75
CN(C)c1cc(C2CC2)c([N+](=O)[O-])c(N(C)C)c1 + water, O -> CN(C)c1cc(C2CC2)cc(N(C)C)c1 + nitric acid, O[N+](=O)[O-]	113
CC(C)c1cc(N(C)C)cc(N(C)C)c1 -> CN(C)c1cc(C2CC2)cc(N(C)C)c1 + hydrogen, [H][H]	157
CCCc1cc(N(C)C)cc(N(C)C)c1 -> CN(C)c1cc(C2CC2)cc(N(C)C)c1 + hydrogen, [H][H]	153
CN(C)c1cc(C2CC2Cl)cc(N(C)C)c1 + hydrogen chloride, Cl -> CN(C)c1cc(C2CC2)cc(N(C)C)c1 + chlorine, ClCl	124
CN(C(Cl)c1ccc(F)cc1)[N+](=O)[O-] + hydrogen chloride, Cl -> CN(Cc1ccc(F)cc1)[N+](=O)[O-] + chlorine, ClCl	121
CN(Cc1ccc(F)c(Cl)c1)[N+](=O)[O-] + hydrogen chloride, Cl -> CN(Cc1ccc(F)cc1)[N+](=O)[O-] + chlorine, ClCl	111
CN(Cc1ccc(F)cc1[N+](=O)[O-])[N+](=O)[O-] + water, O -> CN(Cc1ccc(F)cc1)[N+](=O)[O-] + nitric acid, O[N+](=O)[O-]	111
CN(C)[N+](=O)[O-] + Cc1ccc(F)cc1 -> CN(Cc1ccc(F)cc1)[N+](=O)[O-] + methane, C	-16
CC(Cl)CN(C)C(=O)CS(C)(=O)=O -> C=CCN(C)C(=O)CS(C)(=O)=O + hydrogen chloride, Cl	71
CCCN(C)C(=O)CS(C)(=O)=O -> C=CCN(C)C(=O)CS(C)(=O)=O + hydrogen, [H][H]	127
CN(CC1CC=CCC1)C(=O)CS(C)(=O)=O -> C=CCN(C)C(=O)CS(C)(=O)=O + 1,3-butadiene, C=CC=C	167
C=CCN(C)C(=O)C(Cl)S(C)(=O)=O + hydrogen chloride, Cl -> C=CCN(C)C(=O)CS(C)(=O)=O + chlorine, ClCl	88
CN(C)C(C)(Cl)OS(C)(=O)=O + hydrogen chloride, Cl -> CC(OS(C)(=O)=O)N(C)C + chlorine, ClCl	116
CC(N)N(C)C + CS(=O)(=O)O -> CC(OS(C)(=O)=O)N(C)C + ammonia, N	-25
CC(O)N(C)C + CS(=O)(=O)O -> CC(OS(C)(=O)=O)N(C)C + water, O	-26
CC(OS(=O)(=O)CCl)N(C)C + hydrogen chloride, Cl -> CC(OS(C)(=O)=O)N(C)C + chlorine, ClCl	99
CS(=O)(=O)N1C=CNCC1Br -> CS(=O)(=O)N1C=CNC=C1 + hydrogen bromide, Br	61
CS(=O)(=O)N1C=CNCC1 -> CS(=O)(=O)N1C=CNC=C1 + hydrogen, [H][H]	107
CS(=O)(=O)N1C=CNC(Br)C1Br -> CS(=O)(=O)N1C=CNC=C1 + bromine, BrBr	124
CS(=O)(=O)N1C=CNC(Br)C1 -> CS(=O)(=O)N1C=CNC=C1 + hydrogen bromide, Br	75
CC(C)(C)C1(Cl)CN(c2ccccc2)CCO1 + hydrogen chloride, Cl -> CC(C)(C)C1CN(c2ccccc2)CCO1 + chlorine, ClCl	137
CC(C)(CCl)C1CN(c2ccccc2)CCO1 + hydrogen chloride, Cl -> CC(C)(C)C1CN(c2ccccc2)CCO1 + chlorine, ClCl	122
CC(C)(C)C1CN(c2ccc([N+](=O)[O-])cc2)CCO1 + water, O -> CC(C)(C)C1CN(c2ccccc2)CCO1 + nitric acid, O[N+](=O)[O-]	135
ethane, CC + CC(C)C1CN(c2ccccc2)CCO1 -> CC(C)(C)C1CN(c2ccccc2)CCO1 + methane, C	-18
CSc1cccc(C(O)CC(C)=O)c1 -> CSc1cccc(C(=O)CC(C)=O)c1 + hydrogen, [H][H]	62
CC(=O)CC(=O)c1cccc(SCCl)c1 + hydrogen chloride, Cl -> CSc1cccc(C(=O)CC(C)=O)c1 + chlorine, ClCl	110
CSc1cccc(C(O)(O)CC(C)=O)c1 -> CSc1cccc(C(=O)CC(C)=O)c1 + water, O	25
CN=C(CC(C)=O)c1cccc(SC)c1 + water, O -> CSc1cccc(C(=O)CC(C)=O)c1 + methylamine, CN	0